Reaction enthalpies from bond strengths (computed, gas phase, 298.15 K, bond dissociation enthalpies in kcal/mol, from a machine-learned potential, ±0.6 kcal/mol)

COC(=N)Cc1ccc([N+](=O)[O-])cc1 + C (methane) → CCC(=N)OC + O=[N+]([O-])c1ccccc1 (nitrobenzene); broken C-C in COC(=N)Cc1ccc([N+](=O)[O-])cc1 97.8, C-H in C (methane) 104.7; formed C-C in CCC(=N)OC 83.5, C-H in O=[N+]([O-])c1ccccc1 (nitrobenzene) 113.4; ΔH 202.5 - 196.9 = 5.6 kcal/mol